One bond to hydrogen stretched or pressed: computed positions (bohr) and forces (hartree/bohr, ±0.00018); atoms in the order of the SMILES, hydrogens last

molecule	bond	relaxed length (bohr)	length (bohr)	force on H, away from its neighbour (hartree/bohr)	energy above the relaxed shape (hartree)
CP(C)[C@H](CC=O)Cc1ccco1	C12–H28	2.029	2.434	-0.0859	0.0212
COC(=O)/C=C/C=N/C(C)C	C9–H18	2.077	2.284	-0.0470	0.0054
N[C@H](CCF)B(O)O	C4–H15	2.061	2.267	-0.0504	0.0058

CP(C)[C@H](CC=O)Cc1ccco1:

28
positions, forces
C 1.697 2.625 5.209 -0.0002 0.0004 0.0000
P 3.205 0.034 3.454 -0.0001 -0.0002 -0.0002
C 2.236 -2.575 5.534 -0.0002 0.0006 0.0002
C 0.864 -0.360 0.866 0.0002 -0.0002 0.0002
C 1.359 -2.830 -0.546 0.0003 0.0000 -0.0002
C -0.671 -3.585 -2.407 0.0003 0.0002 0.0000
O -0.264 -4.832 -4.271 0.0000 -0.0002 -0.0002
C 1.002 1.932 -0.913 -0.0002 0.0005 0.0003
C -1.001 1.920 -2.877 0.0011 -0.0001 -0.0004
C -0.988 1.647 -5.425 -0.0005 0.0001 0.0007
C -3.577 1.685 -6.218 -0.0026 -0.0001 -0.0030
C -4.962 1.982 -4.089 -0.0774 0.0059 0.0172
O -3.428 2.132 -2.026 -0.0049 0.0002 0.0003
H 1.946 4.415 4.227 0.0000 -0.0002 0.0002
H 2.619 2.791 7.043 -0.0001 0.0000 0.0000
H -0.318 2.288 5.503 0.0002 0.0000 0.0000
H 3.104 -2.283 7.379 -0.0001 -0.0002 -0.0001
H 2.911 -4.377 4.812 0.0000 -0.0003 -0.0001
H 0.187 -2.656 5.771 0.0003 0.0000 -0.0001
H -1.023 -0.428 1.716 -0.0001 0.0001 0.0001
H 3.169 -2.793 -1.533 -0.0002 -0.0001 0.0001
H 1.443 -4.395 0.805 0.0000 0.0000 0.0001
H -2.620 -3.012 -1.915 -0.0004 0.0000 0.0001
H 0.853 3.676 0.180 0.0000 -0.0002 -0.0001
H 2.836 1.957 -1.856 0.0000 0.0000 -0.0002
H 0.660 1.407 -6.590 0.0000 -0.0001 -0.0002
H -4.297 1.508 -8.110 0.0000 0.0000 0.0005
H -7.351 2.158 -3.655 0.0843 -0.0062 -0.0151

COC(=O)/C=C/C=N/C(C)C:

24
positions, forces
C 4.384 -3.276 -8.827 0.0001 -0.0001 0.0003
O 3.782 -3.333 -6.189 0.0002 -0.0002 -0.0004
C 2.298 -1.423 -5.418 0.0000 0.0001 0.0004
O 1.524 0.213 -6.801 -0.0002 0.0004 -0.0004
C 1.769 -1.625 -2.684 0.0003 -0.0008 0.0000
C 0.315 0.085 -1.519 -0.0003 0.0008 -0.0002
C -0.241 -0.059 1.170 0.0000 -0.0002 -0.0005
N -1.636 1.586 2.238 0.0013 -0.0027 0.0034
C -2.085 1.293 4.936 0.0194 -0.0330 0.0123
C -1.079 3.624 6.282 0.0014 -0.0015 0.0008
C -4.910 0.981 5.358 0.0011 -0.0018 0.0010
H 5.388 -1.545 -9.290 0.0000 0.0000 0.0001
H 2.667 -3.375 -9.949 -0.0002 -0.0001 -0.0001
H 5.566 -4.915 -9.158 0.0000 0.0001 0.0001
H 2.598 -3.201 -1.681 0.0000 0.0001 0.0000
H -0.489 1.641 -2.575 -0.0001 0.0000 -0.0001
H 0.593 -1.638 2.223 -0.0004 0.0006 0.0000
H -0.999 -0.555 5.724 -0.0225 0.0381 -0.0158
H -1.422 3.482 8.307 0.0000 -0.0001 0.0000
H 0.944 3.837 5.972 -0.0001 0.0000 0.0000
H -2.023 5.308 5.568 -0.0004 -0.0001 -0.0004
H -5.912 2.627 4.634 0.0003 0.0001 -0.0002
H -5.618 -0.689 4.387 -0.0001 0.0001 0.0000
H -5.314 0.792 7.369 0.0001 0.0000 -0.0002

N[C@H](CCF)B(O)O:

17
positions, forces
N 2.952 -1.032 -0.287 -0.0005 0.0000 -0.0005
C 0.677 0.563 -0.032 0.0001 -0.0001 -0.0002
C -1.747 -0.815 0.735 0.0013 0.0018 0.0013
C -1.780 -1.751 3.426 0.0099 0.0325 0.0294
F 0.106 -3.555 3.820 -0.0019 0.0025 0.0002
B 0.412 2.180 -2.543 0.0001 0.0001 -0.0002
O 2.435 2.429 -4.099 -0.0003 0.0002 -0.0001
O -1.814 3.345 -3.098 -0.0001 0.0002 -0.0002
H 3.427 -1.780 1.405 0.0001 -0.0003 0.0003
H 2.543 -2.534 -1.404 0.0002 0.0003 0.0002
H 1.105 1.945 1.455 -0.0002 -0.0002 0.0000
H -3.345 0.474 0.516 -0.0002 0.0000 0.0001
H -2.088 -2.401 -0.545 0.0001 -0.0005 0.0004
H -3.571 -2.648 3.897 0.0004 0.0013 0.0015
H -1.384 -0.060 4.883 -0.0093 -0.0374 -0.0325
H 3.808 1.469 -3.370 0.0002 -0.0002 0.0002
H -1.701 4.317 -4.625 0.0000 -0.0002 0.0003